## Acidities of Cc1ccc(C(CN)Cc2ccncc2)cc1 (computed, isolated molecules, 298.15 K, from a machine-learned potential, ±0.6 kcal/mol)

ion formed,atom,deprotonation enthalpy (kcal/mol)
Cc1ccc(C(C[NH-])Cc2ccncc2)cc1,N,382.1